## Calculated tautomers (isolated molecules, 298.15 K, machine-learned potential, ±0.6 kcal/mol)

tautomer A                  tautomer B                  ΔH (A to B) (kcal/mol)  ΔG (A to B) (kcal/mol)
COC(=O)CC(=O)c1cccc(C)c1    COC(=O)C=C(O)c1cccc(C)c1    -2.1                    -1.3
COC(=O)CC(=O)c1cccc(C=O)c1  COC(=O)C=C(O)c1cccc(C=O)c1  -2.5                    -1.8